Calculated positions (Å), relaxed positions (Å), forces (eV/Å, ±0.009) and work on the way back, half of force times distance (eV), a distorted molecule. Atoms in the order of the SMILES, hydrogens last

# CC[C@@H]1C[C@@H]1/C=C\[N+](=O)[O-]

atom x y z x0 y0 z0 Fx Fy Fz work
C1 1.592 -0.033 -1.867 1.592 -0.033 -1.867 0.011 -0.075 -0.080 0.000
C2 1.635 -0.913 -0.625 1.635 -0.913 -0.625 0.422 0.781 0.500 0.000
C3 1.377 -0.077 0.645 1.320 -0.141 0.628 -4.163 -4.625 -1.137 0.276
C4 0.685 -0.788 1.805 0.685 -0.788 1.805 0.496 0.876 -0.346 0.000
C5 -0.108 0.236 1.007 -0.108 0.236 1.007 0.788 0.172 0.204 0.000
C6 -1.216 -0.255 0.192 -1.216 -0.255 0.192 0.197 0.041 -0.132 0.000
C7 -2.374 0.318 -0.151 -2.374 0.318 -0.151 -0.003 -0.005 0.006 0.000
N8 -2.803 1.647 0.230 -2.803 1.647 0.230 -0.040 0.040 -0.029 0.000
O9 -3.923 1.970 -0.155 -3.923 1.970 -0.155 0.030 -0.015 0.016 0.000
O10 -2.062 2.367 0.887 -2.062 2.367 0.887 0.002 -0.009 -0.003 0.000
H11 0.597 0.389 -2.007 0.597 0.389 -2.007 0.003 0.002 0.001 0.000
H12 2.292 0.796 -1.775 2.292 0.796 -1.775 0.010 0.007 -0.009 0.000
H13 1.854 -0.595 -2.763 1.854 -0.595 -2.763 -0.011 0.014 -0.008 0.000
H14 2.627 -1.358 -0.516 2.627 -1.358 -0.516 0.009 -0.039 -0.085 0.000
H15 0.944 -1.751 -0.736 0.944 -1.751 -0.736 -0.059 0.153 0.245 0.000
H16 2.027 0.650 0.848 2.027 0.650 0.848 2.404 2.738 0.802 0.000
H17 0.387 -1.822 1.699 0.387 -1.822 1.699 0.182 0.008 -0.147 0.000
H18 0.985 -0.498 2.800 0.985 -0.498 2.800 -0.136 -0.030 0.081 0.000
H19 -0.236 1.205 1.454 -0.236 1.205 1.454 -0.134 -0.019 0.098 0.000
H20 -1.104 -1.258 -0.203 -1.104 -1.258 -0.203 -0.010 -0.016 -0.001 0.000
H21 -3.121 -0.169 -0.754 -3.121 -0.169 -0.754 -0.001 -0.002 0.023 0.000

Sum of the work: 0.276 eV. Energy above the relaxed shape: 0.260 eV